# Calculated bond strengths (gas phase, 298.15 K, ±2 kJ/mol)

## ethynylcyclopropane, C#CC1CC1

bond	radicals formed	bond dissociation enthalpy (kJ/mol)
C-C	[C]#C + [CH]1CC1	562.2
C-H	[C]#CC1CC1 + hydrogen atom, [H]	548.5
C-H	C#C[C]1CC1 + hydrogen atom, [H]	416.3
C-H	C#CC1[CH]C1 + hydrogen atom, [H]	461.3

## CN(C)C(N)(O)Cc1ccco1

bond	radicals formed	bond dissociation enthalpy (kJ/mol)
C-N	methyl radical, [CH3] + C[N]C(N)(O)Cc1ccco1	331.6
C-N	C[N]C + N[C](O)Cc1ccco1	330.4
C-N	CN(C)[C](O)Cc1ccco1 + amino radical, [NH2]	366.3
C-O	CN(C)[C](N)Cc1ccco1 + hydroxyl radical, [OH]	403.6
C-C	CN(C)[C](N)O + [CH2]c1ccco1	292.6
C-C	[CH2]C(N)(O)N(C)C + [c]1ccco1	471.3
C-H	[CH2]N(C)C(N)(O)Cc1ccco1 + hydrogen atom, [H]	388.6
N-H	CN(C)C([NH])(O)Cc1ccco1 + hydrogen atom, [H]	430.7
O-H	CN(C)C(N)([O])Cc1ccco1 + hydrogen atom, [H]	441.0
C-H	CN(C)C(N)(O)[CH]c1ccco1 + hydrogen atom, [H]	360.3
C-H	CN(C)C(N)(O)Cc1[c]cco1 + hydrogen atom, [H]	501.5
C-H	CN(C)C(N)(O)Cc1c[c]co1 + hydrogen atom, [H]	500.6
C-H	CN(C)C(N)(O)Cc1cc[c]o1 + hydrogen atom, [H]	500.7